Proton affinities, calculated (isolated molecules, 298.15 K, from a machine-learned potential, ±0.4 kcal/mol):

CN(C)CC(=N)N

ion formed: atom; proton affinity (kcal/mol)
CN(C)CC(N)=[NH2+]: N; 237.9
C[NH+](C)CC(=N)N: N; 234.7

COC(=O)CC(=N)N

COC(=O)CC(N)=[NH2+]: N; 235.6